A distorted molecule: calculated positions (Å) and forces (eV/Å, ±0.009); atoms in the order of the SMILES, hydrogens last

# C#CCCC(=S)OCc1ccc(C(F)(F)F)cc1

Energy above the relaxed shape: 0.40 eV

atom x y z Fx Fy Fz
C1 1.35 -0.30 -1.88 -0.10 -0.16 -0.03
C2 2.17 0.46 -1.43 0.44 0.72 0.35
C3 3.13 1.44 -0.86 0.47 -2.45 -0.04
C4 3.27 1.26 0.67 0.06 0.59 -0.62
C5 1.94 1.45 1.31 -0.55 0.31 0.35
S6 1.12 2.85 1.32 -0.05 0.60 -0.19
O7 1.50 0.34 1.86 -0.17 -1.08 0.30
C8 0.12 0.23 2.40 1.08 0.54 -1.44
C9 -0.76 -0.23 1.28 -1.11 0.35 -0.18
C10 -1.64 0.67 0.64 0.98 -1.22 -0.06
C11 -2.40 0.22 -0.43 -0.38 1.48 0.64
C12 -2.35 -1.09 -0.81 -0.56 -0.19 -1.00
C13 -3.25 -1.53 -1.91 -0.45 -3.04 -0.27
F14 -2.61 -2.45 -2.76 -0.78 1.37 1.06
F15 -4.36 -2.22 -1.44 1.18 0.56 -0.25
F16 -3.73 -0.57 -2.64 -0.10 0.87 -0.79
C17 -1.54 -2.01 -0.20 0.56 1.34 1.68
C18 -0.77 -1.57 0.88 -0.03 0.60 -0.64
H19 0.63 -0.98 -2.26 -0.06 -0.06 -0.05
H20 4.11 1.24 -1.34 -0.23 0.21 0.27
H21 2.82 2.40 -1.11 -0.44 1.46 -0.20
H22 3.94 2.03 1.03 0.02 0.04 0.07
H23 3.67 0.30 0.91 0.10 -0.44 0.03
H24 0.24 -0.49 3.16 -0.06 -0.60 0.75
H25 -0.13 1.21 2.76 -0.35 0.21 0.27
H26 -1.63 1.70 0.93 -0.14 0.47 0.12
H27 -3.07 0.93 -0.92 0.26 -0.36 0.04
H28 -1.52 -3.01 -0.46 -0.03 -1.53 -0.62
H29 -0.11 -2.25 1.36 0.45 -0.57 0.44

Bond to hydrogen, length, relaxed length, force on H away from its neighbour:
C1–H19 1.06 1.06 0.10
C3–H20 1.11 1.09 -0.36
C3–H21 1.04 1.09 1.53
C4–H22 1.08 1.09 0.06
C4–H23 1.07 1.09 0.44
C8–H24 1.05 1.08 0.94
C8–H25 1.07 1.09 0.36
C10–H26 1.07 1.09 0.48
C11–H27 1.09 1.08 -0.41
C17–H28 1.03 1.09 1.64
C18–H29 1.06 1.08 0.84